Conformers of N[C@]1(S(N)(=O)=O)CC[C@H]2CCCC[C@H]2[C@@H](CO)C1 (calculated, isolated molecules, atoms numbered as in the SMILES, hydrogens last, machine-learned potential, ±0.4 kJ/mol)

conformer	shape	ΔE (kJ/mol)
1	H19-N1-C2-S3 -54°; N1-C2-S3-N4 -57°; C2-S3-N4-H21 118°; C14-C15-C16-O17 -172°; C15-C16-O17-H40 51°; C8 on C9 axial; C15 on C14 equatorial	0.00
2	H19-N1-C2-S3 63°; N1-C2-S3-N4 -56°; C2-S3-N4-H21 -118°; C14-C15-C16-O17 -168°; C15-C16-O17-H40 -172°; C8 on C9 axial; C15 on C14 equatorial	3.46
3	H19-N1-C2-S3 65°; N1-C2-S3-N4 -179°; C2-S3-N4-H21 -118°; C14-C15-C16-O17 -52°; C15-C16-O17-H40 -66°; C8 on C9 axial; C15 on C14 equatorial	3.54
4	H19-N1-C2-S3 59°; N1-C2-S3-N4 -176°; C2-S3-N4-H21 -119°; C14-C15-C16-O17 -167°; C15-C16-O17-H40 -172°; C8 on C9 axial; C15 on C14 equatorial	6.26